Enthalpies of isomers (calculated, isolated molecules, 298.15 K, ±0.2 kcal/mol):

C11H13NO2:

isomer,relative enthalpy (kcal/mol)
CCC(=O)O/N=C/c1ccc(C)cc1,0.0
CCC(=O)O/N=C\c1ccc(C)cc1,2.0

C18H27N3S:

isomer,relative enthalpy (kcal/mol)
c1cc(CN[C@H]2CC[C@H]3SC[C@@H]4CCCC[C@H]4[C@@H]3C2)cnn1,0.0
c1cc(CN[C@H]2CC[C@H]3SC[C@@H]4CCCC[C@H]4[C@H]3C2)cnn1,1.7
c1cc(CN[C@H]2CC[C@H]3SC[C@H]4CCCC[C@@H]4[C@H]3C2)cnn1,4.8
c1cc(CN[C@H]2CC[C@H]3SC[C@H]4CCCC[C@@H]4[C@@H]3C2)cnn1,4.9

C9H11NO:

isomer,relative enthalpy (kcal/mol)
CC/C(=N\O)c1ccccc1,0.0
CC/C(=N/O)c1ccccc1,1.8